Bond lengths and angles (computed, isolated molecules, atoms numbered as in the SMILES, hydrogens last):

CO[C@@H]1SCc2cnncc2[C@H]1/C(Br)=C\C1CCC1:

bond: length (Å)
- C1-O2: 1.417
- O2-C3: 1.399
- C3-S4: 1.822
- S4-C5: 1.805
- C5-C6: 1.500
- C6:C7: 1.401
- C7:N8: 1.325
- N8:N9: 1.337
- N9:C10: 1.325
- C10:C11: 1.400
- C11-C12: 1.511
- C12-C13: 1.510
- C13-Br14: 1.915
- C13=C15: 1.335
- C15-C16: 1.488
- C16-C17: 1.549
- C17-C18: 1.543
- C18-C19: 1.544
- C12-C3: 1.530
- C19-C16: 1.553
- C11:C6: 1.381
- C1-H20: 1.091
- C1-H21: 1.085
- C1-H22: 1.093
- C3-H23: 1.094
- C5-H24: 1.091
- C5-H25: 1.089
- C7-H26: 1.084
- C10-H27: 1.084
- C12-H28: 1.093
- C15-H29: 1.085
- C16-H30: 1.085
- C17-H31: 1.091
- C17-H32: 1.088
- C18-H33: 1.087
- C18-H34: 1.089
- C19-H35: 1.091
- C19-H36: 1.088

angle: value (degrees)
- C1-O2-C3: 113.5
- O2-C3-S4: 112.8
- O2-C3-C12: 107.0
- S4-C3-C12: 111.2
- C3-S4-C5: 94.8
- S4-C5-C6: 112.6
- C5-C6-C7: 119.9
- C5-C6-C11: 124.0
- C7-C6-C11: 116.1
- C6-C7-N8: 125.1
- C7-N8-N9: 118.8
- N8-N9-C10: 118.8
- N9-C10-C11: 125.1
- C10-C11-C12: 118.6

C#C[C@@]12CCN(C#N)[C@@]1(N(C)C(C)(C)C)OC[C@]2(C)Cl:

bond: length (Å)
- C1#C2: 1.205
- C2-C3: 1.483
- C3-C4: 1.525
- C4-C5: 1.560
- C5-N6: 1.495
- N6-C7: 1.329
- C7#N8: 1.164
- N6-C9: 1.480
- C9-N10: 1.449
- N10-C11: 1.459
- N10-C12: 1.514
- C12-C13: 1.531
- C12-C14: 1.530
- C12-C15: 1.537
- C9-O16: 1.399
- O16-C17: 1.443
- C17-C18: 1.571
- C18-C19: 1.520
- C18-Cl20: 1.798
- C9-C3: 1.564
- C18-C3: 1.539
- C1-H21: 1.062
- C4-H22: 1.086
- C4-H23: 1.082
- C5-H24: 1.088
- C5-H25: 1.087
- C11-H26: 1.082
- C11-H27: 1.084
- C11-H28: 1.095
- C13-H29: 1.090
- C13-H30: 1.089
- C13-H31: 1.088
- C14-H32: 1.090
- C14-H33: 1.086
- C14-H34: 1.087
- C15-H35: 1.089
- C15-H36: 1.088
- C15-H37: 1.090
- C17-H38: 1.087
- C17-H39: 1.088
- C19-H40: 1.088
- C19-H41: 1.086
- C19-H42: 1.088

angle: value (degrees)
- C1-C2-C3: 175.2
- C2-C3-C4: 103.3
- C2-C3-C9: 104.7
- C2-C3-C18: 104.8
- C4-C3-C9: 104.8
- C4-C3-C18: 134.7
- C9-C3-C18: 101.5
- C3-C4-C5: 99.5
- C4-C5-N6: 107.0
- C5-N6-C7: 119.0
- C5-N6-C9: 109.4
- C7-N6-C9: 121.9
- N6-C7-N8: 177.3
- N6-C9-N10: 112.5

C#C[C@@]12CCN(C#N)[C@]1(N(C)C(C)(C)C)OC[C@]2(C)Cl:

bond: length (Å)
- C1#C2: 1.205
- C2-C3: 1.456
- C3-C4: 1.536
- C4-C5: 1.520
- C5-N6: 1.456
- N6-C7: 1.328
- C7#N8: 1.163
- N6-C9: 1.474
- C9-N10: 1.420
- N10-C11: 1.455
- N10-C12: 1.491
- C12-C13: 1.531
- C12-C14: 1.531
- C12-C15: 1.532
- C9-O16: 1.402
- O16-C17: 1.413
- C17-C18: 1.529
- C18-C19: 1.518
- C18-Cl20: 1.797
- C9-C3: 1.615
- C18-C3: 1.576
- C1-H21: 1.062
- C4-H22: 1.088
- C4-H23: 1.085
- C5-H24: 1.092
- C5-H25: 1.089
- C11-H26: 1.087
- C11-H27: 1.086
- C11-H28: 1.092
- C13-H29: 1.089
- C13-H30: 1.089
- C13-H31: 1.089
- C14-H32: 1.086
- C14-H33: 1.089
- C14-H34: 1.091
- C15-H35: 1.084
- C15-H36: 1.090
- C15-H37: 1.091
- C17-H38: 1.091
- C17-H39: 1.086
- C19-H40: 1.086
- C19-H41: 1.089
- C19-H42: 1.088

angle: value (degrees)
- C1-C2-C3: 176.5
- C2-C3-C4: 109.7
- C2-C3-C9: 113.6
- C2-C3-C18: 111.9
- C4-C3-C9: 104.7
- C4-C3-C18: 115.1
- C9-C3-C18: 101.4
- C3-C4-C5: 105.2
- C4-C5-N6: 101.7
- C5-N6-C7: 123.0
- C5-N6-C9: 116.8
- C7-N6-C9: 119.7
- N6-C7-N8: 179.1
- N6-C9-N10: 109.5

O=C(C[C@@]1(CCO)C[C@@H]1C(=O)NB(O)O)[C@@H]1CCNO1:

bond: length (Å)
- O1=C2: 1.217
- C2-C3: 1.506
- C3-C4: 1.529
- C4-C5: 1.516
- C5-C6: 1.522
- C6-O7: 1.429
- C4-C8: 1.506
- C8-C9: 1.498
- C9-C10: 1.497
- C10=O11: 1.228
- C10-N12: 1.361
- N12-B13: 1.455
- B13-O14: 1.351
- B13-O15: 1.361
- C2-C16: 1.521
- C16-C17: 1.529
- C17-C18: 1.541
- C18-N19: 1.459
- N19-O20: 1.434
- C9-C4: 1.519
- O20-C16: 1.453
- C3-H21: 1.089
- C3-H22: 1.091
- C5-H23: 1.092
- C5-H24: 1.094
- C6-H25: 1.090
- C6-H26: 1.091
- O7-H27: 0.958
- C8-H28: 1.081
- C8-H29: 1.079
- C9-H30: 1.083
- N12-H31: 1.010
- O14-H32: 0.972
- O15-H33: 0.958
- C16-H34: 1.086
- C17-H35: 1.087
- C17-H36: 1.087
- C18-H37: 1.087
- C18-H38: 1.088
- N19-H39: 1.021

angle: value (degrees)
- O1-C2-C3: 121.6
- O1-C2-C16: 119.0
- C3-C2-C16: 119.2
- C2-C3-C4: 113.9
- C3-C4-C5: 119.0
- C3-C4-C8: 115.1
- C3-C4-C9: 115.3
- C5-C4-C8: 117.2
- C5-C4-C9: 117.1
- C8-C4-C9: 59.4
- C4-C5-C6: 114.2
- C5-C6-O7: 112.8
- C4-C8-C9: 60.8
- C8-C9-C10: 117.8